Conformers of Cc1cc(/C=N\O)cc(B(O)O)c1, calculated (gas phase, atoms numbered as in the SMILES, hydrogens last, from a machine-learned potential, ±0.004 eV):

| conformer | shape | ΔE (eV) |
| --- | --- | --- |
| 1 | C3-C4-C5-N6 0°; C5-N6-O7-H19 -180°; C8-C9-B10-O11 0°; C9-B10-O11-H21 -180°; C9-B10-O12-H22 180° | 0.000 |
| 2 | C3-C4-C5-N6 -1°; C5-N6-O7-H19 -180°; C8-C9-B10-O11 180°; C9-B10-O11-H21 180°; C9-B10-O12-H22 179° | 0.000 |
| 3 | C3-C4-C5-N6 180°; C5-N6-O7-H19 180°; C8-C9-B10-O11 0°; C9-B10-O11-H21 180°; C9-B10-O12-H22 -180° | 0.023 |
| 4 | C3-C4-C5-N6 -174°; C5-N6-O7-H19 180°; C8-C9-B10-O11 -27°; C9-B10-O11-H21 -4°; C9-B10-O12-H22 -5° | 0.026 |